**Conformers, calculated (isolated molecules, atoms numbered as in the SMILES, hydrogens last, from a machine-learned potential, ±0.004 eV)**

c1cc2ccc(C[C@@H]3CCCC[C@H]4OC[C@H]34)cc2nn1:

conformer: shape | energy above the lowest (eV)
1: C5-C6-C7-C8 -70°; C6-C7-C8-C9 -55° | 0.000
2: C5-C6-C7-C8 -71°; C6-C7-C8-C9 -59° | 0.000
3: C5-C6-C7-C8 -172°; C6-C7-C8-C9 -167° | 0.004
4: C5-C6-C7-C8 53°; C6-C7-C8-C9 -165° | 0.033
5: C5-C6-C7-C8 -72°; C6-C7-C8-C9 -67° | 0.063

c1cc2ccc(Oc3ccnnc3)cc2cn1:

1: C5-C6-O7-C8 -73°; C6-O7-C8-C9 -10° | 0.000
2: C5-C6-O7-C8 -128°; C6-O7-C8-C9 18° | 0.019
3: C5-C6-O7-C8 -68°; C6-O7-C8-C9 167° | 0.020
4: C5-C6-O7-C8 133°; C6-O7-C8-C9 156° | 0.035
5: C5-C6-O7-C8 4°; C6-O7-C8-C9 89° | 0.119

c1cc2ccc(Sc3n[nH]c4c3[C@@H]3OCCC[C@H]3C4)cc2[nH]1:

1: C5-C6-S7-C8 -64°; C6-S7-C8-N9 147°; C12 on C13 equatorial; C19 on C18 equatorial | 0.000
2: C5-C6-S7-C8 -65°; C6-S7-C8-N9 144°; C12 on C13 equatorial; C19 on C18 equatorial | 0.001
3: C5-C6-S7-C8 122°; C6-S7-C8-N9 161°; C12 on C13 equatorial; C19 on C18 equatorial | 0.025
4: C5-C6-S7-C8 106°; C6-S7-C8-N9 132°; C12 on C13 equatorial; C19 on C18 equatorial | 0.061

c1cc2ccc3c(c2nc1O[C@@H]1CN1)CCCCCC3:

1: N9-C10-O11-C12 -3°; C10-O11-C12-C13 156° | 0.000
2: N9-C10-O11-C12 -1°; C10-O11-C12-C13 -92° | 0.005
3: N9-C10-O11-C12 171°; C10-O11-C12-C13 153° | 0.144
4: N9-C10-O11-C12 -2°; C10-O11-C12-C13 -92° | 0.224

c1cc2ccc3c(c2nn1)CCCCCC3:

conformer: shape; energy above the lowest (eV)
1: differs in other angles; 0.000
2: differs in other angles; 0.281

c1cc2ccc3nc(OC[C@@]45CCCCC[C@@H]4CC5)ccc3c2o1:

conformer: shape | energy above the lowest (eV)
1: N7-C8-O9-C10 -1°; C8-O9-C10-C11 -180°; O9-C10-C11-C12 -66° | 0.000
2: N7-C8-O9-C10 -1°; C8-O9-C10-C11 180°; O9-C10-C11-C12 175° | 0.016
3: N7-C8-O9-C10 0°; C8-O9-C10-C11 -175°; O9-C10-C11-C12 60° | 0.022
4: N7-C8-O9-C10 1°; C8-O9-C10-C11 174°; O9-C10-C11-C12 60° | 0.027
5: N7-C8-O9-C10 1°; C8-O9-C10-C11 179°; O9-C10-C11-C12 61° | 0.059